Bond dissociation enthalpies (computed, isolated molecules, 298.15 K, ±2 kJ/mol)

**C#CC(=C)C=C**

| bond | radicals formed | bond dissociation enthalpy (kJ/mol) |
| --- | --- | --- |
| C-C | [C]#C + C=[C]C=C | 536.2 |
| C-C | C#C[C]=C + vinyl radical ([CH]=C) | 442.8 |
| C-H | [C]#CC(=C)C=C + hydrogen atom ([H]) | 549.4 |
| C-H | [CH]=C(C#C)C=C + hydrogen atom ([H]) | 478.0 |
| C-H | C#CC(=C)[C]=C + hydrogen atom ([H]) | 436.3 |
| C-H | [CH]=CC(=C)C#C + hydrogen atom ([H]) | 471.0 |

**C#CC(=C)C=CC(=C)C**

| bond | radicals formed | bond dissociation enthalpy (kJ/mol) |
| --- | --- | --- |
| C-C | [C]#C + C=[C]C=CC(=C)C | 525.9 |
| C-C | C#C[C]=C + [CH]=CC(=C)C | 449.3 |
| C-C | [CH]=CC(=C)C#C + C=[C]C | 485.1 |
| C-C | C#CC(=C)C=C[C]=C + methyl radical ([CH3]) | 366.4 |
| C-H | [C]#CC(=C)C=CC(=C)C + hydrogen atom ([H]) | 548.0 |
| C-H | [CH]=C(C#C)C=CC(=C)C + hydrogen atom ([H]) | 475.1 |
| C-H | C#CC(=C)[C]=CC(=C)C + hydrogen atom ([H]) | 440.9 |
| C-H | C#CC(=C)C=[C]C(=C)C + hydrogen atom ([H]) | 439.6 |
| C-H | [CH]=C(C)C=CC(=C)C#C + hydrogen atom ([H]) | 472.0 |
| C-H | C#CC(=C)C=CC([CH2])=C + hydrogen atom ([H]) | 380.6 |

**C#CC(=C)C=CCc1ccccc1**

| bond | radicals formed | bond dissociation enthalpy (kJ/mol) |
| --- | --- | --- |
| C-C | [C]#C + C=[C]C=CCc1ccccc1 | 536.7 |
| C-C | C#C[C]=C + [CH]=CCc1ccccc1 | 449.2 |
| C-C | [CH]=CC(=C)C#C + benzyl radical ([CH2]c1ccccc1) | 380.6 |
| C-C | C#CC(=C)C=C[CH2] + phenyl radical ([c]1ccccc1) | 350.4 |
| C-H | [C]#CC(=C)C=CCc1ccccc1 + hydrogen atom ([H]) | 547.2 |
| C-H | [CH]=C(C#C)C=CCc1ccccc1 + hydrogen atom ([H]) | 475.5 |
| C-H | C#CC(=C)[C]=CCc1ccccc1 + hydrogen atom ([H]) | 440.9 |
| C-H | C#CC(=C)C=[C]Cc1ccccc1 + hydrogen atom ([H]) | 458.4 |
| C-H | C#CC(=C)C=C[CH]c1ccccc1 + hydrogen atom ([H]) | 312.8 |
| C-H | C#CC(=C)C=CCc1[c]cccc1 + hydrogen atom ([H]) | 471.7 |
| C-H | C#CC(=C)C=CCc1c[c]ccc1 + hydrogen atom ([H]) | 470.8 |
| C-H | C#CC(=C)C=CCc1cc[c]cc1 + hydrogen atom ([H]) | 472.2 |